Distorted molecules, calculated positions (Å) and forces (eV/Å, ±0.009). Atoms in the order of the SMILES, hydrogens last

C=C[C@H](S)OC(=O)CCF:

Energy above the relaxed shape: 4.629 eV

atom x y z Fx Fy Fz
C1 -3.271 -1.367 0.340 1.543 -1.982 -2.345
C2 -2.158 -1.340 1.089 -0.041 -2.943 -21.290
C3 -0.662 -1.329 0.189 -3.073 -0.834 4.154
S4 0.338 -2.735 0.862 -0.075 0.939 -1.396
O5 -0.083 -0.073 0.526 -6.381 -3.240 5.102
C6 0.867 0.242 -0.101 8.404 5.048 -8.606
O7 1.362 -0.180 -1.192 -1.663 -1.282 2.784
C8 1.434 1.590 0.247 1.741 -0.314 2.284
C9 2.057 2.308 -0.888 -3.324 4.777 2.088
F10 0.917 2.826 -1.672 1.864 -0.868 0.511
H11 -3.217 -1.656 -0.830 0.000 1.045 2.891
H12 -4.216 -1.553 0.770 -1.049 0.455 0.491
H13 -2.021 -1.179 1.894 2.531 3.323 18.379
H14 -0.928 -1.221 -0.813 -0.059 -0.863 -1.795
H15 1.400 -2.606 -0.005 -0.699 -0.017 0.476
H16 2.268 1.383 0.979 -0.540 0.111 -0.519
H17 0.791 2.264 0.816 -0.324 -0.250 -0.282
H18 2.746 1.847 -1.454 1.730 -1.950 -2.228
H19 2.534 3.253 -0.452 -0.585 -1.155 -0.700

C#CC/C=C\COC=C:

Energy above the relaxed shape: 0.370 eV

atom x y z Fx Fy Fz
C1 1.535 3.756 0.726 0.013 0.024 -0.010
C2 0.736 2.882 0.952 -0.026 -0.036 0.017
C3 -0.209 1.800 1.234 0.018 0.004 -0.028
C4 0.487 0.574 1.761 -0.002 -0.010 0.021
C5 0.619 -0.598 1.139 0.081 -0.080 0.054
C6 0.146 -0.929 -0.234 2.894 -4.589 2.652
O7 -0.751 -2.029 -0.133 -0.056 -0.159 0.043
C8 -1.225 -2.503 -1.309 0.015 0.028 0.014
C9 -0.954 -2.060 -2.538 -0.011 -0.009 -0.035
H10 2.232 4.529 0.522 0.009 0.008 0.002
H11 -0.778 1.577 0.334 -0.011 -0.012 -0.025
H12 -0.925 2.149 1.980 -0.004 -0.001 -0.006
H13 0.925 0.684 2.746 -0.004 -0.007 -0.009
H14 1.134 -1.399 1.653 0.002 0.007 0.017
H15 -0.296 -0.193 -0.661 -2.977 4.915 -2.796
H16 0.995 -1.219 -0.863 0.063 -0.083 0.063
H17 -1.892 -3.334 -1.136 -0.009 -0.015 0.003
H18 -0.294 -1.232 -2.744 -0.008 -0.001 0.004
H19 -1.421 -2.557 -3.373 0.015 0.015 0.019

N#Cc1ccc([C@H](N)C(=O)NC[C@@H]2CO2)cc1:

Energy above the relaxed shape: 0.160 eV

atom x y z Fx Fy Fz
N1 -1.028 5.678 -3.103 -0.003 0.009 -0.001
C2 -0.623 4.769 -2.510 0.016 -0.025 0.016
C3 -0.119 3.640 -1.781 -0.020 0.013 -0.040
C4 0.039 3.715 -0.396 -0.002 0.043 0.019
C5 0.533 2.624 0.298 0.004 -0.019 0.023
C6 0.870 1.448 -0.374 0.005 -0.002 0.002
C7 1.365 0.262 0.422 0.010 0.012 0.007
N8 2.108 -0.670 -0.421 0.014 0.003 -0.013
C9 0.138 -0.413 1.044 -0.024 -0.001 -0.005
O10 -0.383 0.039 2.049 -0.010 0.003 0.019
N11 -0.323 -1.485 0.369 -0.031 -0.053 -0.065
C12 -1.529 -2.173 0.777 -0.861 -1.144 -1.888
C13 -1.265 -3.166 1.876 -0.066 -0.070 -0.132
C14 -0.981 -4.564 1.567 0.000 -0.024 -0.001
O15 -2.271 -4.163 2.041 0.020 0.005 0.020
C16 0.699 1.377 -1.755 -0.006 0.011 -0.022
C17 0.210 2.468 -2.461 0.004 0.009 0.025
H18 -0.222 4.626 0.124 0.004 -0.026 -0.016
H19 0.645 2.671 1.372 0.000 -0.001 -0.003
H20 1.941 0.640 1.270 -0.003 0.001 0.003
H21 2.804 -0.168 -0.959 -0.006 -0.007 0.008
H22 2.608 -1.334 0.157 -0.007 0.001 0.002
H23 0.213 -1.784 -0.429 -0.005 -0.005 0.012
H24 -1.992 -2.745 -0.168 1.006 1.264 2.098
H25 -2.247 -1.431 1.123 -0.047 -0.020 -0.064
H26 -0.887 -2.747 2.801 0.007 0.029 0.000
H27 -0.408 -5.164 2.261 -0.001 0.003 0.004
H28 -0.958 -4.880 0.530 0.001 0.008 0.005
H29 0.942 0.465 -2.281 0.003 -0.013 -0.003
H30 0.080 2.416 -3.532 -0.001 -0.002 -0.007

COC(=O)/C(Cc1ccc(C(F)(F)F)cc1)=N/O:

Energy above the relaxed shape: 2.119 eV

atom x y z Fx Fy Fz
C1 1.798 4.095 -0.914 0.079 -0.861 -0.639
O2 0.817 3.193 -1.306 -2.049 -1.242 -2.933
C3 0.106 2.556 -0.418 0.244 0.991 2.188
O4 0.323 2.710 0.758 0.403 0.001 1.378
C5 -1.053 1.710 -0.767 1.257 0.324 -1.018
C6 -1.692 0.872 0.274 -0.956 -0.621 0.181
C7 -0.924 -0.462 0.477 -2.784 0.622 -2.388
C8 -1.148 -1.627 -0.309 -1.114 1.320 -1.312
C9 -0.395 -2.785 -0.087 -3.195 1.606 -3.296
C10 0.525 -2.668 0.901 1.567 -7.021 -1.023
C11 1.231 -4.059 1.141 3.856 5.084 -1.728
F12 1.378 -4.783 0.070 -0.062 -0.530 -1.673
F13 0.688 -4.747 1.997 -2.820 -3.006 4.105
F14 2.547 -3.825 1.593 -0.961 -0.001 -0.269
C15 0.722 -1.652 1.698 1.407 2.114 2.264
C16 -0.037 -0.511 1.441 3.633 1.308 4.254
N17 -1.275 1.776 -2.011 -1.844 -1.541 -1.240
O18 -2.343 0.848 -2.326 0.702 0.492 1.419
H19 1.367 4.824 -0.292 -0.012 1.082 0.802
H20 2.247 4.419 -1.824 -0.108 0.844 -0.571
H21 2.519 3.479 -0.490 1.608 -0.387 1.679
H22 -2.721 0.610 -0.104 0.947 0.527 0.692
H23 -1.695 1.503 1.215 -0.169 -1.075 -0.991
H24 -1.886 -1.477 -1.175 1.131 -0.699 1.391
H25 -0.637 -3.582 -0.862 1.037 0.570 1.747
H26 1.524 -1.736 2.477 -1.053 0.417 -0.781
H27 0.241 0.365 2.083 -0.748 -0.642 -0.834
H28 -2.433 0.916 -3.255 0.002 0.326 -1.403